Geometry and vibrations, calculated (isolated molecules, Å, at the energy minimum):

FC(F)(F)CC(=S)C1CC1, C6H7F3S

17
C6H7F3S
F 1.57 0.87 2.19
C 1.85 -0.18 1.42
F 2.36 0.30 0.27
F 2.82 -0.87 2.02
C 0.64 -1.06 1.19
C -0.52 -0.32 0.58
S -1.82 0.07 1.48
C -0.39 0.01 -0.85
C -0.92 1.34 -1.35
C -1.63 0.10 -1.72
H 0.36 -1.46 2.16
H 0.96 -1.87 0.54
H 0.51 -0.35 -1.33
H -0.33 1.84 -2.10
H -1.37 1.96 -0.59
H -2.56 -0.12 -1.20
H -1.54 -0.28 -2.72

Frequencies (harmonic, cm-1): 26, 49, 80, 147, 217, 268, 280, 314, 399, 500, 542, 559, 574, 676, 746, 797, 825, 850, 890, 910, 943, 1023, 1067, 1094, 1104, 1124, 1164, 1184, 1215, 1228, 1282, 1296, 1349, 1380, 1415, 1458, 1473, 1498, 3070, 3146, 3148, 3150, 3194, 3242, 3254
Zero-point energy: 324 kJ/mol
Entropy at 298.15 K (vibrations below 60 cm^-1 counted as 60): 414.0 J/(mol K)
Rotational constants (GHz): 1.843, 0.764, 0.634

CC(C)N(O)c1ccccc1, C9H13NO

24
C9H13NO
C -1.28 -2.71 0.60
C -0.97 -1.34 0.04
C -0.91 -1.33 -1.48
N 0.27 -0.82 0.67
O 1.35 -1.61 0.18
C 0.52 0.56 0.40
C 1.64 1.00 -0.28
C 1.84 2.37 -0.47
C 0.93 3.30 0.01
C -0.20 2.85 0.70
C -0.40 1.49 0.90
H -2.24 -3.06 0.22
H -1.32 -2.69 1.68
H -0.51 -3.43 0.29
H -1.75 -0.65 0.37
H -0.68 -0.33 -1.86
H -1.87 -1.65 -1.89
H -0.14 -2.02 -1.83
H 1.72 -1.97 0.99
H 2.36 0.29 -0.66
H 2.72 2.70 -1.00
H 1.09 4.35 -0.14
H -0.91 3.55 1.09
H -1.25 1.15 1.47

Frequencies (harmonic, cm-1): 48, 70, 124, 211, 237, 246, 258, 310, 311, 334, 408, 418, 442, 526, 596, 616, 625, 709, 730, 779, 848, 870, 920, 932, 952, 958, 985, 1000, 1014, 1016, 1050, 1102, 1156, 1166, 1172, 1192, 1215, 1268, 1326, 1351, 1354, 1368, 1386, 1402, 1418, 1486, 1489, 1501, 1504, 1522, 1528, 1633, 1648, 3043, 3046, 3078, 3119, 3124, 3129, 3135, 3181, 3187, 3198, 3209, 3236, 3829
Zero-point energy: 540 kJ/mol
Entropy at 298.15 K (vibrations below 60 cm^-1 counted as 60): 422.9 J/(mol K)
Rotational constants (GHz): 2.361, 0.711, 0.646